Computed tautomeric equilibria (isolated molecules, 298.15 K, ±0.5 kcal/mol)

tautomer A	tautomer B	ΔH (A to B) (kcal/mol)	ΔG (A to B) (kcal/mol)	B at equilibrium (%)
CC(O)=NCC[N+](C)(C)[O-]	CC(=O)NCC[N+](C)(C)[O-]	-7.7	-9.4	>99
C=C(O)NCC[N+](C)(C)[O-]	CC(=O)NCC[N+](C)(C)[O-]	-26.3	-27.2	>99